Bond strengths (computed, gas phase, 298.15 K, machine-learned potential, ±0.5 kcal/mol):

**COC(=O)CC(F)S**

bond  radicals formed          bond dissociation enthalpy (kcal/mol)
C-S   COC(=O)C[CH]F + [SH]     75.5
C-C   [CH2]C(=O)OC + F[CH]S    84.0
S-H   COC(=O)CC(F)[S] + [H]    87.8
C-O   [CH3] + [O]C(=O)CC(F)S   89.3
C-C   CO[C]=O + [CH2]C(F)S     92.6
C-H   COC(=O)[CH]C(F)S + [H]   95.2
C-H   COC(=O)C[C](F)S + [H]    96.6
C-H   [CH2]OC(=O)CC(F)S + [H]  99.9
C-O   C[O] + O=[C]CC(F)S       101.2
C-F   COC(=O)C[CH]S + [F]      107.6

**COC(F)CC(C)=O**

bond  radicals formed          bond dissociation enthalpy (kcal/mol)
C-O   [CH3] + CC(=O)CC([O])F   83.7
C-C   [CH2]C(F)OC + C[C]=O     85.0
C-C   COC(F)C[C]=O + [CH3]     85.5
C-C   CO[CH]F + [CH2]C(C)=O    86.6
C-O   C[O] + CC(=O)C[CH]F      95.6
C-H   COC(F)[CH]C(C)=O + [H]   95.9
C-H   [CH2]C(=O)CC(F)OC + [H]  96.2
C-H   [CH2]OC(F)CC(C)=O + [H]  98.7
C-H   CO[C](F)CC(C)=O + [H]    99.4
C-F   CO[CH]CC(C)=O + [F]      117.2